**Bond lengths and angles of C#C[C@]1(CC)CO[C@H](C(F)(F)F)[C@H](C(=O)OC)[C@@H]1C(=O)OC (computed, isolated molecules, atoms numbered as in the SMILES, hydrogens last)**

{"bond": "C1#C2", "length_angstrom": 1.205}
{"bond": "C2-C3", "length_angstrom": 1.467}
{"bond": "C3-C4", "length_angstrom": 1.544}
{"bond": "C4-C5", "length_angstrom": 1.523}
{"bond": "C3-C6", "length_angstrom": 1.540}
{"bond": "C6-O7", "length_angstrom": 1.413}
{"bond": "O7-C8", "length_angstrom": 1.399}
{"bond": "C8-C9", "length_angstrom": 1.533}
{"bond": "C9-F10", "length_angstrom": 1.342}
{"bond": "C9-F11", "length_angstrom": 1.340}
{"bond": "C9-F12", "length_angstrom": 1.321}
{"bond": "C8-C13", "length_angstrom": 1.528}
{"bond": "C13-C14", "length_angstrom": 1.520}
{"bond": "C14=O15", "length_angstrom": 1.206}
{"bond": "C14-O16", "length_angstrom": 1.326}
{"bond": "O16-C17", "length_angstrom": 1.432}
{"bond": "C13-C18", "length_angstrom": 1.547}
{"bond": "C18-C19", "length_angstrom": 1.520}
{"bond": "C19=O20", "length_angstrom": 1.200}
{"bond": "C19-O21", "length_angstrom": 1.341}
{"bond": "O21-C22", "length_angstrom": 1.433}
{"bond": "C18-C3", "length_angstrom": 1.544}
{"bond": "C1-H23", "length_angstrom": 1.062}
{"bond": "C4-H24", "length_angstrom": 1.094}
{"bond": "C4-H25", "length_angstrom": 1.087}
{"bond": "C5-H26", "length_angstrom": 1.089}
{"bond": "C5-H27", "length_angstrom": 1.088}
{"bond": "C5-H28", "length_angstrom": 1.089}
{"bond": "C6-H29", "length_angstrom": 1.099}
{"bond": "C6-H30", "length_angstrom": 1.085}
{"bond": "C8-H31", "length_angstrom": 1.100}
{"bond": "C13-H32", "length_angstrom": 1.090}
{"bond": "C17-H33", "length_angstrom": 1.087}
{"bond": "C17-H34", "length_angstrom": 1.083}
{"bond": "C17-H35", "length_angstrom": 1.087}
{"bond": "C18-H36", "length_angstrom": 1.096}
{"bond": "C22-H37", "length_angstrom": 1.087}
{"bond": "C22-H38", "length_angstrom": 1.087}
{"bond": "C22-H39", "length_angstrom": 1.084}

{"angle": "C1-C2-C3", "value_degrees": 176.9}
{"angle": "C2-C3-C4", "value_degrees": 110.4}
{"angle": "C2-C3-C6", "value_degrees": 108.8}
{"angle": "C2-C3-C18", "value_degrees": 112.0}
{"angle": "C4-C3-C6", "value_degrees": 108.6}
{"angle": "C4-C3-C18", "value_degrees": 109.9}
{"angle": "C6-C3-C18", "value_degrees": 107.0}
{"angle": "C3-C4-C5", "value_degrees": 114.4}
{"angle": "C3-C6-O7", "value_degrees": 113.3}
{"angle": "C6-O7-C8", "value_degrees": 111.3}
{"angle": "O7-C8-C9", "value_degrees": 107.5}
{"angle": "O7-C8-C13", "value_degrees": 112.9}
{"angle": "C9-C8-C13", "value_degrees": 117.0}
{"angle": "C8-C9-F10", "value_degrees": 109.3}